**Conformers (computed, gas phase, atoms numbered as in the SMILES, hydrogens last, from a machine-learned potential, ±0.1 kcal/mol)**

**CC(C)CC(=O)/C=C/CC=O**

| conformer | shape | relative energy (kcal/mol) |
| --- | --- | --- |
| 1 | C1-C2-C4-C5 -167°; C2-C4-C5-O6 7°; C4-C5-C7-C8 0°; C7-C8-C9-C10 129°; C8-C9-C10-O11 4° | 0.00 |
| 2 | C1-C2-C4-C5 60°; C2-C4-C5-O6 -103°; C4-C5-C7-C8 7°; C7-C8-C9-C10 128°; C8-C9-C10-O11 3° | 0.13 |
| 3 | C1-C2-C4-C5 173°; C2-C4-C5-O6 99°; C4-C5-C7-C8 -3°; C7-C8-C9-C10 132°; C8-C9-C10-O11 5° | 0.44 |
| 4 | C1-C2-C4-C5 -167°; C2-C4-C5-O6 10°; C4-C5-C7-C8 1°; C7-C8-C9-C10 108°; C8-C9-C10-O11 112° | 0.63 |
| 5 | C1-C2-C4-C5 71°; C2-C4-C5-O6 7°; C4-C5-C7-C8 -178°; C7-C8-C9-C10 109°; C8-C9-C10-O11 120° | 0.88 |

**CC(C)CC(=O)/C=C\CC=O**

| conformer | shape | relative energy (kcal/mol) |
| --- | --- | --- |
| 1 | C1-C2-C4-C5 70°; C2-C4-C5-O6 11°; C4-C5-C7-C8 -180°; C7-C8-C9-C10 -179°; C8-C9-C10-O11 -1° | 0.00 |
| 2 | C1-C2-C4-C5 177°; C2-C4-C5-O6 110°; C4-C5-C7-C8 175°; C7-C8-C9-C10 -177°; C8-C9-C10-O11 -1° | 0.39 |
| 3 | C1-C2-C4-C5 -62°; C2-C4-C5-O6 111°; C4-C5-C7-C8 169°; C7-C8-C9-C10 -168°; C8-C9-C10-O11 -1° | 0.42 |
| 4 | C1-C2-C4-C5 -63°; C2-C4-C5-O6 106°; C4-C5-C7-C8 179°; C7-C8-C9-C10 179°; C8-C9-C10-O11 -1° | 0.42 |
| 5 | C1-C2-C4-C5 69°; C2-C4-C5-O6 12°; C4-C5-C7-C8 163°; C7-C8-C9-C10 85°; C8-C9-C10-O11 121° | 0.47 |